Geometry (calculated, isolated molecules, Å, at the energy minimum)

43
C17H19N3O3S
C -0.227 -1.274 1.688
C 1.782 -2.277 -3.123
H 0.890 1.001 1.935
C 0.862 2.701 -0.264
H -0.717 2.236 3.145
H 0.388 4.763 0.044
H 1.380 -4.712 1.985
C -2.068 2.838 1.524
N 1.695 -2.713 1.638
C -0.792 2.257 2.066
O -2.157 0.479 -2.900
N -0.972 1.114 -0.849
C -0.479 -3.619 2.059
C 0.260 1.313 -0.070
H 1.728 2.771 0.401
O 0.033 1.650 -3.054
C -1.052 -2.367 1.947
H 1.220 2.802 -1.286
H -1.086 -4.488 2.269
N -0.490 -1.757 -1.584
H -2.805 3.146 2.249
H -0.298 -3.662 -0.843
C -0.134 3.807 0.063
C 0.900 -3.746 1.900
H 2.665 -2.479 -3.711
H -0.891 3.846 -0.720
H -2.115 -2.208 2.058
H 1.826 -0.694 1.312
S -0.836 0.709 -2.423
H -2.465 2.441 0.602
C 1.157 -1.036 -3.191
H 1.000 0.557 -0.354
O -0.849 -0.065 1.619
C 1.140 -1.499 1.533
C -0.064 1.116 1.415
C 0.125 -2.938 -1.527
H -0.689 4.453 2.107
H -1.600 0.455 -0.397
C 1.257 -3.243 -2.277
C -0.793 3.624 1.421
H 1.720 -4.214 -2.182
H 1.520 -0.234 -3.817
C 0.031 -0.850 -2.406

Structure: O=S(=O)(N[C@H]1CC[C@H]2C[C@H]2[C@H]1Oc1cccnc1)c1ccccn1

43
C17H19N3O3S
C 3.054 0.190 -0.358
H 3.460 1.185 -0.231
C -2.046 0.215 1.119
C 3.455 -0.852 0.475
H -4.365 -0.623 -0.875
N -0.722 -0.172 -2.464
H -2.402 0.592 -1.611
H -1.787 -2.250 -0.738
H -4.188 -0.116 1.498
C 1.948 -2.280 -0.713
H -0.197 -0.408 0.191
C 2.054 3.691 1.035
H -4.172 -2.192 -0.113
H 0.736 3.716 -0.677
S 0.408 -1.300 -2.775
H -0.341 0.746 -2.654
C 2.407 2.972 2.175
N 1.807 1.840 2.534
H -2.724 -1.869 -2.156
C -3.339 -0.551 0.988
C -3.665 -1.246 -0.313
O -0.561 1.568 -0.245
H 1.468 -3.227 -0.904
C 0.820 1.378 1.757
O 1.036 -0.889 -3.984
O -0.187 -2.590 -2.640
H 2.570 4.607 0.786
H 3.199 3.322 2.824
H 3.181 -2.937 0.923
C -1.049 0.244 -0.027
C -1.675 -0.182 -1.348
H 0.349 0.461 2.086
C 1.626 -1.170 -1.479
H -1.689 -1.929 1.536
C -2.433 -1.491 -1.179
C 1.040 3.209 0.228
C 2.895 -2.107 0.292
H 4.179 -0.669 1.254
N 2.149 0.044 -1.326
C 0.411 2.022 0.590
H -2.074 1.132 1.691
H -2.386 -1.014 2.948
C -2.248 -1.069 1.879

Structure: O=S(=O)(N[C@H]1CC[C@H]2C[C@H]2[C@@H]1Oc1cccnc1)c1ccccn1

43
C14H20N6O2S
O 1.064 3.214 2.510
C -0.053 0.807 -0.178
C -0.389 -1.086 -1.763
C 2.792 -0.970 3.565
H -1.570 3.538 -0.653
C 1.695 -0.993 -0.433
H 0.140 0.785 1.965
O -0.284 -0.393 -2.764
H -1.167 -1.431 -4.335
H 2.463 0.019 3.872
N -1.791 3.513 0.326
C -2.505 -4.202 -4.395
N -3.042 3.815 0.748
C 0.194 -0.680 -0.426
H -1.129 0.988 -0.149
C 2.370 -0.531 0.856
N -1.696 3.288 2.485
H -2.334 -4.869 -2.259
C 0.610 1.283 1.111
C -1.551 -2.911 -2.906
H 0.368 3.285 3.175
H -1.061 -2.818 -0.918
H 0.348 1.361 -1.033
H -0.284 -1.257 0.369
H -3.761 3.840 2.713
C -1.004 3.198 1.365
H 1.862 -2.061 -0.585
S 1.800 -1.610 2.207
H 0.927 3.313 0.486
H 3.447 -0.690 0.767
H 3.845 -0.944 3.288
C 0.437 2.793 1.316
H 2.665 -1.659 4.397
H -3.003 -4.999 -4.919
C 2.098 0.950 1.097
C -2.930 3.667 2.053
N -1.006 -2.301 -1.777
H 2.151 -0.464 -1.274
H 2.575 1.509 0.283
H 2.562 1.290 2.022
C -2.164 -4.139 -3.030
N -2.137 -3.113 -5.057
N -1.554 -2.334 -4.123

Structure: CS[C@H]1C[C@H](C(=O)Nc2ccn[nH]2)C[C@H]([C@H](O)c2ncn[nH]2)C1